Heats of reaction, computed (isolated molecules, 298.15 K, machine-learned potential, ±0.03 eV)

reaction: heat of reaction (eV); Gibbs energy of reaction (eV)
CC(=O)NC1CSC1 + chlorine (ClCl) -> CC(=O)NC1(Cl)CSC1 + hydrogen chloride (Cl): -1.309; -1.282
CC(=O)NC1CSC1 + methane (C) -> ethane (CC) + O=CNC1CSC1: 0.363; 0.335
CC(=O)NC1CSC1 + hydrogen peroxide (OO) -> CC(=O)NC1CS(=O)C1 + water (O): -2.309; -2.274
CC(=O)NC1CSC1 + chlorine (ClCl) -> CC(=O)NC1CSC1Cl + hydrogen chloride (Cl): -1.373; -1.359
CC(=O)NC1CSC1 + water (O) -> acetic acid (CC(=O)O) + NC1CSC1: 0.220; 0.149